# Heats of reaction (calculated, isolated molecules, 298.15 K, machine-learned potential, ±3 kJ/mol)

| reaction | type | ΔH (kJ/mol) | Gibbs energy of reaction (kJ/mol) |
| --- | --- | --- | --- |
| COc1nnno1 + chlorine (ClCl) → ClCOc1nnno1 + hydrogen chloride (Cl) | chlorination of a saturated carbon | -110 | -107 |
| COC(CCC#N)OC + chlorine (ClCl) → COC(OC)C(Cl)CC#N + hydrogen chloride (Cl) | chlorination of a saturated carbon | -115 | -113 |
| COC(CCC#N)OC + methane (C) → CCCC#N + COCOC | exchange of groups with methane | 28 | 19 |
| COC(CCC#N)OC + chlorine (ClCl) → COC(CC(Cl)C#N)OC + hydrogen chloride (Cl) | chlorination of a saturated carbon | -97 | -97 |
| COC(CCC#N)OC + methane (C) → hydrogen cyanide (C#N) + CCCC(OC)OC | exchange of groups with methane | 43 | 41 |
| COC(CCC#N)OC + water (O) → COC(CCC(N)=O)OC | addition of water to the C≡N bond | -70 | -21 |
| FC(F)c1ccsc1 + methane (C) → Cc1ccsc1 + FCF | exchange of groups with methane | 23 | 15 |
| FC(F)c1ccsc1 + chlorine (ClCl) → FC(F)(Cl)c1ccsc1 + hydrogen chloride (Cl) | chlorination of a saturated carbon | -124 | -121 |
| FC(F)c1ccsc1 + chlorine (ClCl) → FC(F)c1cscc1Cl + hydrogen chloride (Cl) | chlorination of the aromatic ring | -112 | -110 |
| FC(F)c1ccsc1 + nitric acid (O[N+](=O)[O-]) → O=[N+]([O-])c1cscc1C(F)F + water (O) | nitration of the aromatic ring with nitric acid | -111 | -104 |
| FC(F)c1ccsc1 + chlorine (ClCl) → FC(F)c1ccsc1Cl + hydrogen chloride (Cl) | chlorination of the aromatic ring | -103 | -102 |
| FC(F)c1ccsc1 + nitric acid (O[N+](=O)[O-]) → O=[N+]([O-])c1sccc1C(F)F + water (O) | nitration of the aromatic ring with nitric acid | -99 | -92 |
| C1CC2CCSC2O1 + chlorine (ClCl) → ClC12OCCC1CCS2 + hydrogen chloride (Cl) | chlorination of a saturated carbon | -130 | -129 |
| C1CC2CCSC2O1 + hydrogen peroxide (OO) → O=S1CCC2CCOC21 + water (O) | oxidation of the sulfur atom with hydrogen peroxide | -212 | -206 |
| C1CC2CCSC2O1 + chlorine (ClCl) → ClC1CSC2OCCC12 + hydrogen chloride (Cl) | chlorination of a saturated carbon | -129 | -126 |
| C=CCOC=CCO + hydrogen chloride (Cl) → CC(Cl)COC=CCO | addition of hydrogen chloride to the C=C bond | -72 | -27 |
| C=CCOC=CCO + water (O) → CC(O)COC=CCO | addition of water to the C=C bond | -62 | -15 |
| C=CCOC=CCO → C=CCOC=CC=O + hydrogen ([H][H]) | loss of hydrogen from the alcohol | 49 | 13 |
| C=CCOC=CCO + hydrogen chloride (Cl) → C=CCOC(Cl)CCO | addition of hydrogen chloride to the C=C bond | -70 | -25 |
| C=CCOC=CCO + hydrogen bromide (Br) → C=CCOCC(Br)CO | addition of hydrogen bromide to the C=C bond | -62 | -15 |
| C=CCOC=CCO + bromine (BrBr) → OCC=COCC(Br)CBr | addition of bromine to the C=C bond | -118 | -69 |
| C=CCOC=CCO + chlorine (ClCl) → C=CC(Cl)OC=CCO + hydrogen chloride (Cl) | chlorination of a saturated carbon | -127 | -126 |
| C=CCOC=CCO + 1,3-butadiene (C=CC=C) → OCC=COCC1CC=CCC1 | Diels-Alder reaction with 1,3-butadiene | -171 | -109 |
| C#Cc1cncc(S)c1 + hydrogen ([H][H]) → C=Cc1cncc(S)c1 | hydrogenation of the C#C bond to C=C | -174 | -138 |
| C#Cc1cncc(S)c1 + nitric acid (O[N+](=O)[O-]) → C#Cc1cncc(S)c1[N+](=O)[O-] + water (O) | nitration of the aromatic ring with nitric acid | -94 | -87 |
| C#Cc1cncc(S)c1 + chlorine (ClCl) → C#Cc1cc(S)cnc1Cl + hydrogen chloride (Cl) | chlorination of the aromatic ring | -122 | -120 |
| C#Cc1cncc(S)c1 + methane (C) → acetylene (C#C) + Cc1cncc(S)c1 | exchange of groups with methane | 29 | 27 |
| C#Cc1cncc(S)c1 + chlorine (ClCl) → C#Cc1cnc(Cl)c(S)c1 + hydrogen chloride (Cl) | chlorination of the aromatic ring | -128 | -125 |
| C#Cc1cncc(S)c1 + nitric acid (O[N+](=O)[O-]) → C#Cc1cnc([N+](=O)[O-])c(S)c1 + water (O) | nitration of the aromatic ring with nitric acid | -109 | -101 |
| C=CCCC(=O)C=CF + water (O) → C=CCCC(=O)C(O)CF | addition of water to the C=C bond | -41 | 10 |
| C=CCCC(=O)C=CF + hydrogen cyanide (C#N) → C=CCCC(O)(C#N)C=CF | addition of hydrogen cyanide to the carbonyl group | -29 | 20 |
| C=CCCC(=O)C=CF + hydrogen ([H][H]) → CCCCC(=O)C=CF | hydrogenation of the C=C bond | -127 | -89 |
| C=CCCC(=O)C=CF + hydrogen chloride (Cl) → O=C(C=CF)CCCCCl | addition of hydrogen chloride to the C=C bond | -61 | -15 |
| C=CCCC(=O)C=CF + hydroxylamine (NO) → C=CCCC(C=CF)=NO + water (O) | oxime formation | -46 | -36 |
| C=CCCC(=O)C=CF + 1,3-butadiene (C=CC=C) → O=C(C=CF)CCC1CC=CCC1 | Diels-Alder reaction with 1,3-butadiene | -165 | -102 |
| C=CCCC(=O)C=CF + water (O) → C=CCCC(O)(O)C=CF | hydration of the carbonyl group | -11 | 39 |
| C=CCCC(=O)C=CF + hydrogen ([H][H]) → C=CCCC(O)C=CF | hydrogenation of the C=O bond | -54 | -16 |